A distorted molecule, calculated positions (Å) and forces (eV/Å, ±0.009). Atoms in the order of the SMILES, hydrogens last

C=C[C@H](CCO)C[C@@H](C=C)c1ccco1

Energy above the relaxed shape: 0.629 eV

atom	x (Å)	y (Å)	z (Å)	Fx (eV/Å)	Fy (eV/Å)	Fz (eV/Å)
C1	-1.161	2.389	0.627	0.093	-0.184	0.249
C2	0.101	2.009	0.374	-0.924	0.898	0.128
C3	0.663	0.705	0.751	-0.175	-1.184	0.091
C4	1.805	0.834	1.775	0.395	1.819	-3.494
C5	1.364	1.407	3.034	1.214	0.148	2.636
O6	0.518	0.453	3.679	0.387	-0.510	-1.345
C7	1.127	-0.046	-0.518	-0.740	-1.935	1.601
C8	0.071	-0.367	-1.555	-1.822	0.213	0.708
C9	0.657	-0.926	-2.809	0.369	-1.418	2.092
C10	0.547	-0.384	-3.975	-0.683	2.034	-3.229
C11	-1.011	-1.317	-1.000	0.908	1.942	-1.269
C12	-1.040	-2.164	0.030	1.129	-1.002	1.364
C13	-2.299	-2.810	-0.012	-1.636	-0.144	-0.988
C14	-2.994	-2.268	-1.088	3.024	0.229	2.020
O15	-2.196	-1.300	-1.669	-0.372	-0.798	-0.004
H16	-1.833	1.706	1.164	0.221	0.372	-0.310
H17	-1.531	3.378	0.359	0.077	-0.342	0.021
H18	0.753	2.710	-0.132	0.178	0.040	-0.105
H19	-0.110	0.123	1.272	0.000	0.088	-0.384
H20	2.264	-0.096	1.887	0.627	-1.599	0.497
H21	2.585	1.476	1.247	-0.704	-0.434	0.981
H22	0.874	2.363	2.942	-0.301	0.307	-0.272
H23	2.285	1.571	3.667	-0.847	-0.035	-0.381
H24	0.191	0.805	4.480	-0.409	0.612	1.120
H25	1.584	-1.010	-0.201	-0.053	0.507	-0.118
H26	1.867	0.499	-1.001	1.560	1.141	-0.824
H27	-0.469	0.582	-1.762	0.267	-0.468	-0.239
H28	1.183	-1.880	-2.702	-0.112	0.250	0.031
H29	-0.007	0.582	-4.132	0.590	-1.059	0.290
H30	0.956	-0.827	-4.897	-0.135	0.158	0.652
H31	-0.208	-2.348	0.740	-0.839	0.158	-0.667
H32	-2.677	-3.604	0.626	0.165	0.301	-0.115
H33	-3.947	-2.418	-1.460	-1.449	-0.105	-0.738

Bond to hydrogen, length, relaxed length, force on H away from its neighbour:
C1–H16 1.098 1.083 -0.518
C1–H17 1.089 1.081 -0.342
C2–H18 1.083 1.088 0.182
C3–H19 1.099 1.091 -0.229
C4–H20 1.043 1.093 1.755
C4–H21 1.140 1.094 -1.181
C5–H22 1.078 1.093 0.432
C5–H23 1.130 1.093 -0.909
O6–H24 0.934 0.957 1.334
C7–H25 1.113 1.093 -0.495
C7–H26 1.038 1.094 2.094
C8–H27 1.111 1.094 -0.485
C9–H28 1.095 1.085 -0.269
C10–H29 1.125 1.082 -1.241
C10–H30 1.102 1.080 -0.659
C12–H31 1.109 1.077 -1.083
C13–H32 1.086 1.077 -0.345
C14–H33 1.034 1.073 1.616